# Computed geometry (isolated molecules, Å, at the energy minimum)

25
C8H14O3
H 1.325 -1.137 1.617
H 3.756 -0.205 -0.058
C -0.441 0.785 -0.942
H -2.193 1.885 -1.363
C -3.407 1.150 0.847
H 2.190 -2.123 0.437
C -1.461 1.829 -0.561
O 0.060 -2.644 -1.116
O 0.575 0.769 -0.075
H -0.035 -3.039 0.859
H -0.948 2.787 -0.471
H 1.627 -0.476 -1.339
C 0.065 -2.168 0.214
C 1.351 -1.436 0.566
O -0.544 0.049 -1.896
C 1.629 -0.211 -0.284
H -4.056 1.130 -0.018
H -0.802 -1.526 0.402
C 2.921 0.478 0.090
H 3.080 1.359 -0.527
H -1.487 1.482 1.619
H 2.903 0.781 1.136
H -3.842 0.898 1.803
H -0.148 -1.892 -1.682
C -2.121 1.476 0.741
SMILES: C=CCC(=O)O[C@@H](C)CCO

32
C13H16O3
H -3.296 0.906 -0.710
O -1.796 -1.001 0.359
H -3.181 1.086 1.047
H 0.459 -6.113 0.850
H -2.332 -3.460 -0.507
O 0.013 2.100 1.074
C -0.280 -5.340 0.996
C 3.069 3.091 -1.556
C 1.416 3.684 0.096
H -1.976 -3.335 1.201
H 1.346 0.343 -0.563
C -1.389 0.364 0.115
C -1.519 -3.328 0.213
C -0.428 0.765 1.227
C 2.669 1.767 -1.463
C 1.644 1.380 -0.599
H 0.415 0.075 1.274
C -0.946 -1.957 -0.050
H -2.375 2.250 -0.014
H -0.958 0.738 2.178
H 3.862 3.377 -2.231
O 0.116 -1.735 -0.576
C 2.434 4.050 -0.769
H -0.883 0.405 -0.848
H 0.915 4.413 0.717
H 0.071 -4.416 -0.851
C 1.021 2.349 0.183
H -0.831 -5.347 1.927
H 2.734 5.087 -0.827
C -0.501 -4.413 0.067
H 3.149 1.012 -2.070
C -2.643 1.202 0.107
SMILES: C=CCC(=O)O[C@@H](C)COc1ccccc1